# Conformers (computed, gas phase, atoms numbered as in the SMILES, hydrogens last, ±0.1 kcal/mol)

## COC(=O)Nc1ccc([C@H](C)[C@@H](CO)C[C@H]2OCCC[C@H]2S)cc1

conformer: shape, relative energy (kcal/mol)
- 1: C1-O2-C3-O4 1°; O2-C3-N5-C6 180°; C3-N5-C6-C7 2°; C8-C9-C10-C11 -116°; C9-C10-C12-C13 174°; C15 on C16 equatorial; S22 on C21 axial, 0.00
- 2: C1-O2-C3-O4 0°; O2-C3-N5-C6 -11°; C3-N5-C6-C7 -125°; C8-C9-C10-C11 -133°; C9-C10-C12-C13 179°; C15 on C16 equatorial; S22 on C21 axial, 0.34
- 3: C1-O2-C3-O4 1°; O2-C3-N5-C6 179°; C3-N5-C6-C7 -178°; C8-C9-C10-C11 23°; C9-C10-C12-C13 60°; C15 on C16 equatorial; S22 on C21 axial, 5.29
- 4: C1-O2-C3-O4 0°; O2-C3-N5-C6 -180°; C3-N5-C6-C7 -1°; C8-C9-C10-C11 -118°; C9-C10-C12-C13 175°, 5.89
- 5: C1-O2-C3-O4 0°; O2-C3-N5-C6 -180°; C3-N5-C6-C7 1°; C8-C9-C10-C11 -158°; C9-C10-C12-C13 60°, 7.45

## CN(c1ccccc1)[C@H]1CCCCSC1

- 1: C1-N2-C3-C4 170°; C1-N2-C9-C10 -76°, 0.00
- 2: C1-N2-C3-C4 7°; C1-N2-C9-C10 -54°, 0.73
- 3: C1-N2-C3-C4 -4°; C1-N2-C9-C10 -55°, 0.77
- 4: C1-N2-C3-C4 172°; C1-N2-C9-C10 -74°, 1.62